Isomers (computed, gas phase, 298.15 K):

**C7H10O (±0.8 kJ/mol)**

isomer,relative enthalpy (kJ/mol)
C#C[C@@H]1CC[C@@H]1CO,0
C#C[C@@H]1CC[C@H]1CO,2

**C12H19NO5 (±3 kJ/mol)**

isomer,relative enthalpy (kJ/mol)
N[C@@H](CO)[C@@H]1CCCC[C@@H]1C(=O)[C@H](C=O)C(=O)O,0
CC(=O)CO[C@@]1(C=O)C[C@H](CO)CN(C(C)=O)C1,66
O=C(O)[C@@H]1CC[C@@]2(O)CCC[C@@H]([N+](=O)[O-])C[C@@H]2C1,164

**C5H7F3N2 (±0.8 kJ/mol)**

isomer,relative enthalpy (kJ/mol)
NC/C=C/C=N/C(F)(F)F,0
NC/C=C/C=N\C(F)(F)F,9
NC/C=C\C=N\C(F)(F)F,10
NC/C=C\C=N/C(F)(F)F,22

**C8H10N2O (±2 kJ/mol)**

isomer,relative enthalpy (kJ/mol)
CC(C)c1cnc(C=O)cn1,0
CC(=O)N(N)c1ccccc1,14
C#CCCNC(=O)CCC#N,105

**C8H13NO4 (±1 kJ/mol)**

isomer,relative enthalpy (kJ/mol)
COC[C@@H]1COC(=O)[C@H]1NC(C)=O,0
COC[C@@H]1COC(=O)[C@@H]1NC(C)=O,1

**C11H11N5O3S3 (±1.3 kJ/mol)**

isomer,relative enthalpy (kJ/mol)
COc1cc(/C(CSc2nnsn2)=N/O)c(S)cc1/C=N/O,0
COc1cc(/C(CSc2nnsn2)=N\O)c(S)cc1/C=N/O,1
COc1cc(/C(CSc2nnsn2)=N\O)c(S)cc1/C=N\O,9
COc1cc(/C(CSc2nnsn2)=N/O)c(S)cc1/C=N\O,10